# Proton affinities (computed, gas phase, 298.15 K, from a machine-learned potential, ±0.5 kcal/mol)

## CC(CC=O)c1ccncc1

ion formed: atom; proton affinity (kcal/mol)
- CC(CC=O)c1cc[nH+]cc1: N; 229.5
- CC(CC=[OH+])c1ccncc1: O; 193.2

## NC(C(=O)OC[N+](=O)[O-])C1CC1

- [NH3+]C(C(=O)OC[N+](=O)[O-])C1CC1: N; 215.9

## O=S(=O)(OCS)c1ccccc1

- O=S(=[OH+])(OCS)c1ccccc1: O; 196.2
- O=S(=O)(OC[SH2+])c1ccccc1: S; 189.4
- O=S(=O)([OH+]CS)c1ccccc1: O; 183.6